Tautomers (calculated, gas phase, 298.15 K, ±2 kJ/mol)

tautomer A	tautomer B	ΔH (A to B) (kJ/mol)	ΔG (A to B) (kJ/mol)
N#CCNC(=O)NCF	N#CCNC(O)=NCF	58	58
N#CCNC(=O)NCF	N#CCN=C(O)NCF	62	62
NC(=O)CNC(=O)NCC(F)(F)F	NC(O)=CN=C(O)NCC(F)(F)F	147	147
NC(=O)CNC(=O)NCC(F)(F)F	N=C(O)CNC(O)=NCC(F)(F)F	121	123
NC(=O)CNC(=O)NCC(F)(F)F	NC(=O)CNC(O)=NCC(F)(F)F	68	70
NC(=O)CNC(=O)NCC(F)(F)F	NC(O)=CNC(=O)NCC(F)(F)F	87	88